Distorted molecules: calculated positions (Å) and forces (kJ/mol/Å, ±0.9); atoms in the order of the SMILES, hydrogens last

C#C[C@@H]1CCC=C[C@@H]1C=C

Energy above the relaxed shape: 41.8 kJ/mol

atom,x (Å),y (Å),z (Å),Fx (kJ/mol/Å),Fy (kJ/mol/Å),Fz (kJ/mol/Å)
C1,-0.089,-3.099,-1.389,-134.9,-459.8,-323.8
C2,0.132,-2.179,-0.697,96.4,363.5,238.0
C3,0.459,-0.996,0.150,135.3,-136.6,-33.8
C4,-0.616,-0.719,1.149,-194.5,-8.5,-11.6
C5,-0.171,0.289,2.180,-51.5,134.9,-109.1
C6,0.601,1.412,1.499,7.2,97.0,78.8
C7,1.026,1.406,0.231,7.2,29.2,23.0
C8,0.831,0.265,-0.681,54.9,-156.7,-57.5
C9,-0.170,0.477,-1.754,-205.4,261.8,-16.6
C10,-1.038,1.558,-1.777,125.1,-181.0,-23.6
H11,-0.362,-3.996,-2.013,56.5,167.9,113.4
H12,1.372,-1.287,0.720,-36.7,20.0,-31.2
H13,-1.491,-0.312,0.569,61.6,-27.1,58.5
H14,-0.983,-1.648,1.633,33.1,43.5,-31.6
H15,0.460,-0.151,2.911,44.4,-44.4,81.3
H16,-1.064,0.728,2.668,53.4,-25.3,-1.3
H17,0.808,2.323,2.114,-17.0,-84.7,-51.1
H18,1.543,2.253,-0.207,-6.6,9.6,27.6
H19,1.780,0.023,-1.234,-50.2,21.1,65.8
H20,-0.225,-0.254,-2.548,5.3,-5.3,0.6
H21,-1.031,2.317,-0.995,1.2,-24.6,-25.6
H22,-1.743,1.651,-2.603,15.3,5.8,29.9

CC(=O)CCN(C)/C=C\F

Energy above the relaxed shape: 28.7 kJ/mol

atom,x (Å),y (Å),z (Å),Fx (kJ/mol/Å),Fy (kJ/mol/Å),Fz (kJ/mol/Å)
C1,0.728,-2.461,1.842,174.4,-19.9,8.3
C2,1.158,-1.288,0.978,-242.0,-150.5,-73.3
O3,1.935,-0.466,1.323,164.3,134.5,81.6
C4,0.454,-1.195,-0.378,252.6,47.5,-24.1
C5,0.602,0.213,-0.945,-25.3,-59.9,-160.4
N6,-0.217,1.180,-0.257,86.3,51.1,73.5
C7,0.529,2.361,0.177,-90.6,-7.2,94.7
C8,-1.537,1.353,-0.569,-50.4,-24.9,-53.3
C9,-2.352,0.603,-1.330,-178.1,104.5,-10.3
F10,-1.994,-0.498,-2.003,32.1,-58.1,-21.0
H11,1.415,-2.532,2.709,-41.5,-8.9,-52.6
H12,-0.263,-2.326,2.200,-89.7,21.5,17.4
H13,0.757,-3.382,1.245,-2.1,17.5,22.3
H14,0.956,-1.943,-1.030,-21.1,41.3,17.5
H15,-0.543,-1.472,-0.340,-186.9,-56.6,30.8
H16,1.659,0.509,-0.921,-42.2,5.5,21.6
H17,0.299,0.203,-2.017,31.1,-9.7,50.8
H18,1.363,2.018,0.807,-13.5,27.2,-44.6
H19,0.846,2.988,-0.662,17.1,-6.5,7.7
H20,-0.153,2.947,0.828,48.6,-13.8,-40.0
H21,-2.036,2.213,-0.136,20.4,-7.4,7.1
H22,-3.439,0.862,-1.518,156.2,-27.2,46.4